Isomers (calculated, isolated molecules, 298.15 K):

**C11H19BN2O4 (±0.012 eV)**

isomer	ΔH relative to the lowest isomer listed (eV)
CC(=O)[C@@]12CN(B(O)O)[C@]13CCCC[C@H]3OCN2	1.975
CC(=O)[C@@]12CN(B(O)O)[C@]13CCCC[C@@H]3OCN2	0.894
CC(=O)[C@@]12CN(B(O)O)[C@@]13CCCC[C@@H]3OCN2	0.087
CC(=O)[C@@]12CN(B(O)O)[C@@]13CCCC[C@H]3OCN2	0.000

**C11H12BrN7O2 (±0.013 eV)**

isomer	ΔH relative to the lowest isomer listed (eV)
C[C@@](CBr)(CC(=O)c1nnn[nH]1)c1cnnc(/C=N\O)c1	0.028
C[C@@](CBr)(CC(=O)c1nnn[nH]1)c1cnnc(/C=N/O)c1	0.000

**C9H15F2N3O2 (±0.011 eV)**

isomer	ΔH relative to the lowest isomer listed (eV)
CO/C(=N\O)[C@@H]1CC[C@@H]2NCN[C@]21C(F)F	0.906
CO/C(=N\O)[C@@H]1CC[C@@H]2NCN[C@@]21C(F)F	0.142
CO/C(=N/O)[C@@H]1CC[C@@H]2NCN[C@@]21C(F)F	0.000

**C10H17OP (±0.01 eV)**

isomer	ΔH relative to the lowest isomer listed (eV)
COC[C@H]1C=C[C@@H](P(C)C)C=C1	0.000
COC[C@H]1C=C[C@H](P(C)C)C=C1	0.000

**C10H18O3 (±0.01 eV)**

isomer	ΔH relative to the lowest isomer listed (eV)
CO[C@@]1(C)C[C@@H]2OCC[C@@H]2C[C@@H]1O	0.090
CO[C@@]1(C)C[C@@H]2OCC[C@H]2C[C@@H]1O	0.084
CO[C@@]1(C)C[C@H]2OCC[C@@H]2C[C@@H]1O	0.051
CO[C@@]1(C)C[C@@H]2OCC[C@H]2C[C@H]1O	0.000

**C12H11F3 (±0.03 eV)**

isomer	ΔH relative to the lowest isomer listed (eV)
CC[C@@H]1C=C1c1ccc(C(F)(F)F)cc1	1.050
FC(F)(F)[C@@H]1C=C(Cc2ccccc2)C1	0.039
C[C@@H]1C=C(c2ccc(C(F)(F)F)cc2)C1	0.000

**C11H14N6O2 (±0.04 eV)**

isomer	ΔH relative to the lowest isomer listed (eV)
NC(=O)[C@@]12CC[C@H](C#Cc3nnno3)C[C@@H]1NNC2	5.110
CN(c1ncno1)[C@@H]1C[C@H]([C@H](O)c2ccncn2)N1	3.243
CNc1cnnc(N(C)c2nccn2C(=O)OC)c1	2.321
CN(C)COc1nc(C(=O)Nc2ccnnc2)c[nH]1	2.141
O=C(Nc1cccc2nn[nH]c12)N[C@@H]1CNCOC1	1.513
CC(=O)N(c1ncc[nH]1)[C@@H](C)NC(=O)n1ccnc1	0.000

**C7H12BrClN2S (±0.01 eV)**

isomer	ΔH relative to the lowest isomer listed (eV)
C=C(Br)[C@@H]1C[C@H](Cl)N1[C@@H](S)NC	0.055
C=C(Br)[C@@H]1C[C@H](Cl)N1[C@H](S)NC	0.042
C=C(Br)[C@@H]1C[C@@H](Cl)N1[C@H](S)NC	0.018
C=C(Br)[C@@H]1C[C@@H](Cl)N1[C@@H](S)NC	0.000